Geometry and vibrations of O=C(O)[C@H](CC1CC1)[C@H]1CO1, C8H12O3 (calculated, isolated molecules, Å, at the energy minimum)

23
O=C(O)[C@H](CC1CC1)[C@H]1CO1
O -0.457 2.716 -1.839
C -0.983 1.696 -1.479
O -2.317 1.505 -1.528
C -0.271 0.515 -0.868
C -0.212 0.716 0.656
C 0.344 -0.482 1.376
C -0.555 -1.662 1.613
C -0.135 -0.788 2.765
C 1.099 0.379 -1.467
C 1.696 -0.940 -1.657
O 1.151 -0.217 -2.764
H -2.695 2.316 -1.892
H -0.846 -0.386 -1.087
H -1.223 0.912 1.021
H 0.385 1.605 0.874
H 1.382 -0.709 1.174
H -1.578 -1.579 1.274
H -0.133 -2.653 1.548
H 0.575 -1.189 3.472
H -0.879 -0.130 3.189
H 1.749 1.238 -1.350
H 1.131 -1.817 -1.363
H 2.773 -1.046 -1.667

Harmonic vibrations (cm^-1): 33, 50, 73, 96, 126, 158, 221, 254, 314, 381, 395, 472, 502, 613, 660, 748, 782, 803, 834, 845, 874, 900, 914, 951, 1001, 1006, 1050, 1066, 1080, 1103, 1112, 1142, 1154, 1161, 1174, 1204, 1217, 1229, 1248, 1281, 1289, 1324, 1354, 1399, 1428, 1471, 1475, 1495, 1520, 1537, 1816, 3032, 3073, 3086, 3110, 3140, 3147, 3150, 3167, 3205, 3228, 3241, 3767
Zero-point energy: 506 kJ/mol
Entropy at 298.15 K (vibrations below 60 cm^-1 counted as 60): 441.7 J/(mol K)
Rotational constants (GHz): 1.393, 0.806, 0.589